Binding of pairs of molecules, calculated (gas phase, best geometry found, against the relaxed molecules far apart, ±0.1 kcal/mol)

pair: interaction energy (kcal/mol), closest contact
CN (methylamine) with COC (dimethyl ether): -3.9, H···O 2.20 Å
CBN(C)C with FC(F)F (fluoroform): -3.2, H···F 2.72 Å

16
CN and COC, interaction energy -3.9 kcal/mol
C 2.243 0.872 0.505
N 1.337 0.806 -0.639
H 3.266 0.712 0.169
H 2.211 1.814 1.061
H 2.001 0.068 1.198
H 1.543 1.554 -1.286
H 0.382 0.938 -0.329
C -0.949 -1.087 0.922
O -1.524 0.020 0.262
C -1.944 -0.335 -1.038
H -0.669 -0.762 1.920
H -1.665 -1.910 0.999
H -0.060 -1.437 0.389
H -2.381 0.550 -1.491
H -2.696 -1.129 -1.000
H -1.097 -0.674 -1.641

20
CBN(C)C and FC(F)F, interaction energy -3.2 kcal/mol
C 1.969 1.057 0.581
B 0.736 1.080 -0.394
N 0.135 -0.041 -0.962
C -0.996 0.058 -1.868
C 0.567 -1.415 -0.783
H 2.356 0.076 0.846
H 2.788 1.632 0.142
H 1.718 1.575 1.510
H 0.234 2.132 -0.674
H -1.847 -0.507 -1.482
H -0.738 -0.350 -2.848
H -1.281 1.099 -1.984
H 0.882 -1.840 -1.739
H 1.394 -1.469 -0.086
H -0.254 -2.023 -0.398
F -2.238 -0.919 1.179
C -1.517 -0.156 2.001
F -2.230 0.055 3.105
F -0.418 -0.827 2.334
H -1.261 0.783 1.520